**Reaction thermochemistry (calculated, isolated molecules, 298.15 K, ±0.8 kcal/mol)**

reaction: ΔH (kcal/mol)
CC(=O)Oc1cccc(C(=O)OCCN)c1 + ClCl (chlorine) → CC(=O)Oc1cccc(C(=O)OCC(N)Cl)c1 + Cl (hydrogen chloride): -34.0
CC(=O)Oc1cccc(C(=O)OCCN)c1 + ClCl (chlorine) → CC(=O)Oc1cc(Cl)cc(C(=O)OCCN)c1 + Cl (hydrogen chloride): -28.5
CC(=O)Oc1cccc(C(=O)OCCN)c1 + ClCl (chlorine) → CC(=O)Oc1cc(C(=O)OCCN)ccc1Cl + Cl (hydrogen chloride): -27.9
CC(=O)Oc1cccc(C(=O)OCCN)c1 + O[N+](=O)[O-] (nitric acid) → CC(=O)Oc1cc(C(=O)OCCN)cc([N+](=O)[O-])c1 + O (water): -29.1
CCc1cc(CO)cc(C(C)=O)c1 + C (methane) → CC (ethane) + CCc1cc(C=O)cc(CO)c1: 8.8
CCc1cc(CO)cc(C(C)=O)c1 + CO (methanol) → CCc1cc(CO)cc(C(C)(O)OC)c1: -7.0
CCc1cc(CO)cc(C(C)=O)c1 + ClCl (chlorine) → CCc1cc(C(C)=O)cc(C(O)Cl)c1 + Cl (hydrogen chloride): -33.1
CCc1cc(CO)cc(C(C)=O)c1 + O[N+](=O)[O-] (nitric acid) → CCc1cc(CO)cc(C(C)=O)c1[N+](=O)[O-] + O (water): -23.2
N#CCC1CN1[N+](=O)[O-] + ClCl (chlorine) → N#CCC1(Cl)CN1[N+](=O)[O-] + Cl (hydrogen chloride): -25.2
N#CCC1CN1[N+](=O)[O-] + C (methane) → CC#N (acetonitrile) + CC1CN1[N+](=O)[O-]: -1.5
N#CCC1CN1[N+](=O)[O-] + O (water) → NC(=O)CC1CN1[N+](=O)[O-]: -18.8
N#CCC1CN1[N+](=O)[O-] + C (methane) → C#N (hydrogen cyanide) + CCC1CN1[N+](=O)[O-]: 6.5
COCCC(=O)NCCN + ClCl (chlorine) → COCCC(=O)NCC(N)Cl + Cl (hydrogen chloride): -37.2
COCCC(=O)NCCN + ClCl (chlorine) → NCCNC(=O)CCOCCl + Cl (hydrogen chloride): -32.3
COCCC(=O)NCCN + O (water) → COCCC(=O)O + NCCN: 7.7
COCCC(=O)NCCN + C (methane) → CCN (ethylamine) + CNC(=O)CCOC: 5.3
CC(CCC(F)(F)F)[N+](=O)[O-] + ClCl (chlorine) → CC(C(Cl)CC(F)(F)F)[N+](=O)[O-] + Cl (hydrogen chloride): -24.5
CC(CCC(F)(F)F)[N+](=O)[O-] + C (methane) → CC (ethane) + O=[N+]([O-])CCCC(F)(F)F: 6.5
CC(CCC(F)(F)F)[N+](=O)[O-] + 3 [H][H] (hydrogen) → CC(N)CCC(F)(F)F + 2 O (water): -103.5
CC(CCC(F)(F)F)[N+](=O)[O-] + ClCl (chlorine) → CC(CC(Cl)C(F)(F)F)[N+](=O)[O-] + Cl (hydrogen chloride): -24.9
NC(=O)CC(=O)c1cccc(C=O)c1 + ClCl (chlorine) → NC(=O)CC(=O)c1cc(Cl)cc(C=O)c1 + Cl (hydrogen chloride): -28.1
NC(=O)CC(=O)c1cccc(C=O)c1 + C#N (hydrogen cyanide) → N#CC(O)(CC(N)=O)c1cccc(C=O)c1: -10.2
NC(=O)CC(=O)c1cccc(C=O)c1 + CN (methylamine) → CN=C(CC(N)=O)c1cccc(C=O)c1 + O (water): 0.0
NC(=O)CC(=O)c1cccc(C=O)c1 + O[N+](=O)[O-] (nitric acid) → NC(=O)CC(=O)c1ccc([N+](=O)[O-])c(C=O)c1 + O (water): -22.6
FCC#CCCc1ccccc1 + O[N+](=O)[O-] (nitric acid) → O=[N+]([O-])c1ccccc1CCC#CCF + O (water): -28.4
FCC#CCCc1ccccc1 + [H][H] (hydrogen) → FCC=CCCc1ccccc1: -41.4
FCC#CCCc1ccccc1 + ClCl (chlorine) → FCC#CCC(Cl)c1ccccc1 + Cl (hydrogen chloride): -29.2
FCC#CCCc1ccccc1 + ClCl (chlorine) → FC(Cl)C#CCCc1ccccc1 + Cl (hydrogen chloride): -28.5
N#CCC=CC(=O)CC(F)(F)F + CO (methanol) → COC(O)(C=CCC#N)CC(F)(F)F: -7.9
N#CCC=CC(=O)CC(F)(F)F + Br (hydrogen bromide) → N#CCC(Br)CC(=O)CC(F)(F)F: -16.2
N#CCC=CC(=O)CC(F)(F)F + ClCl (chlorine) → N#CC(Cl)C=CC(=O)CC(F)(F)F + Cl (hydrogen chloride): -21.7
N#CCC=CC(=O)CC(F)(F)F + [H][H] (hydrogen) → N#CCC=CC(O)CC(F)(F)F: -16.7
O=C(C=C(O)[SiH3])Cc1ccc(F)cc1 + ClCl (chlorine) → O=C(C=C(O)[SiH3])Cc1ccc(F)cc1Cl + Cl (hydrogen chloride): -29.0
O=C(C=C(O)[SiH3])Cc1ccc(F)cc1 + C#N (hydrogen cyanide) → N#CC(O)(C=C(O)[SiH3])Cc1ccc(F)cc1: -2.3
O=C(C=C(O)[SiH3])Cc1ccc(F)cc1 + O[N+](=O)[O-] (nitric acid) → O=C(C=C(O)[SiH3])Cc1ccc(F)c([N+](=O)[O-])c1 + O (water): -22.6
O=C(C=C(O)[SiH3])Cc1ccc(F)cc1 + ClCl (chlorine) → O=C(C=C(O)[SiH3])Cc1ccc(F)c(Cl)c1 + Cl (hydrogen chloride): -26.6
O=[N+]([O-])c1ccc(C=CC[SiH3])cc1 + BrBr (bromine) → O=[N+]([O-])c1ccc(C(Br)C(Br)C[SiH3])cc1: -24.0
O=[N+]([O-])c1ccc(C=CC[SiH3])cc1 + Cl (hydrogen chloride) → O=[N+]([O-])c1ccc(C(Cl)CC[SiH3])cc1: -10.4
O=[N+]([O-])c1ccc(C=CC[SiH3])cc1 + C (methane) → CC=Cc1ccc([N+](=O)[O-])cc1 + C[SiH3]: 0.8
O=[N+]([O-])c1ccc(C=CC[SiH3])cc1 + O (water) → O=[N+]([O-])c1ccc(C(O)CC[SiH3])cc1: -6.3
CN(CBr)C(=O)CCC(=O)O + ClCl (chlorine) → CN(C(=O)CCC(=O)O)C(Cl)Br + Cl (hydrogen chloride): -24.6
CN(CBr)C(=O)CCC(=O)O + ClCl (chlorine) → CN(CBr)C(=O)C(Cl)CC(=O)O + Cl (hydrogen chloride): -25.8
CN(CBr)C(=O)CCC(=O)O + Cl (hydrogen chloride) → CN(CCl)C(=O)CCC(=O)O + Br (hydrogen bromide): 3.8
CN(CBr)C(=O)CCC(=O)O → CCC(=O)N(C)CBr + O=C=O (carbon dioxide): -5.6
N#CC1CC(F)CCS1 + OO (hydrogen peroxide) → N#CC1CC(F)CCS1=O + O (water): -51.5
N#CC1CC(F)CCS1 + C (methane) → C#N (hydrogen cyanide) + CC1CC(F)CCS1: 5.4
N#CC1CC(F)CCS1 + ClCl (chlorine) → N#CC1CC(F)(Cl)CCS1 + Cl (hydrogen chloride): -31.2
N#CC1CC(F)CCS1 + O (water) → NC(=O)C1CC(F)CCS1: -20.7